## Geometry and vibrations, computed (gas phase, Å, at the energy minimum)

### c1ccc2c(c1)CCCSCC2, C11H14S

26
c1ccc2c(c1)CCCSCC2 C11H14S
C 0.3621 2.0578 2.2793
C -0.7411 2.5685 1.6057
C -1.3805 1.7846 0.6552
C -0.9375 0.4956 0.3570
C 0.1660 -0.0274 1.0438
C 0.7982 0.7697 2.0006
C 0.6974 -1.4203 0.8074
C 1.7203 -1.5624 -0.3246
C 1.1788 -1.4930 -1.7492
S 0.7038 0.1597 -2.3229
C -1.0929 0.1322 -2.1350
C -1.6116 -0.2626 -0.7494
H 0.8712 2.6526 3.0245
H -1.1021 3.5640 1.8214
H -2.2416 2.1771 0.1273
H 1.6477 0.3659 2.5378
H -0.1217 -2.1219 0.6378
H 1.1832 -1.7438 1.7294
H 2.2058 -2.5361 -0.2115
H 2.4971 -0.8045 -0.2047
H 0.3310 -2.1670 -1.8865
H 1.9564 -1.8222 -2.4376
H -1.5264 -0.5184 -2.8949
H -1.3896 1.1564 -2.3653
H -2.6865 -0.0685 -0.7305
H -1.4874 -1.3360 -0.6149

Frequencies (harmonic, cm-1): 77, 104, 138, 181, 233, 269, 291, 360, 398, 413, 433, 492, 517, 576, 598, 654, 708, 727, 750, 766, 799, 822, 876, 881, 899, 950, 963, 972, 996, 1012, 1041, 1060, 1080, 1120, 1147, 1175, 1182, 1205, 1219, 1237, 1245, 1270, 1305, 1321, 1339, 1342, 1367, 1374, 1392, 1465, 1468, 1480, 1484, 1492, 1514, 1533, 1629, 1653, 3019, 3037, 3039, 3043, 3048, 3072, 3082, 3091, 3099, 3109, 3160, 3165, 3188, 3204
Zero-point energy: 140.6 kcal/mol
Entropy at 298.15 K (vibrations below 60 cm^-1 counted as 60): 415.9 J/(mol K)
Rotational constants (GHz): 1.312, 0.711, 0.566

### CC(C)(C)C[C@@H](c1ncon1)c1cccc2c1CCS2, C16H20N2OS

40
CC(C)(C)C[C@@H](c1ncon1)c1cccc2c1CCS2 C16H20N2OS
C 3.1897 -0.1176 0.6573
C 2.1847 0.8126 1.3362
C 2.1972 2.1720 0.6388
C 2.6019 1.0044 2.7940
C 0.7654 0.2212 1.3502
C 0.1309 -0.0815 -0.0131
C 0.6383 -1.3606 -0.6016
N 0.7016 -2.5465 0.1036
C 1.1445 -3.3582 -0.7959
O 1.3634 -2.8079 -1.9872
N 1.0178 -1.4530 -1.8455
C -1.3868 -0.1687 0.0428
C -2.0479 -0.6659 1.1685
C -3.4361 -0.7378 1.2039
C -4.1985 -0.3248 0.1163
C -3.5385 0.1524 -1.0080
C -2.1432 0.2269 -1.0586
C -1.6313 0.8130 -2.3506
C -2.7408 0.6030 -3.3795
S -4.3135 0.7404 -2.4731
H 3.1569 -1.1165 1.0959
H 3.0025 -0.2067 -0.4126
H 4.2003 0.2740 0.7832
H 3.1844 2.6287 0.7214
H 1.9673 2.0876 -0.4238
H 1.4729 2.8508 1.0929
H 2.6290 0.0481 3.3188
H 1.9034 1.6592 3.3177
H 3.5949 1.4520 2.8534
H 0.7714 -0.6930 1.9478
H 0.1137 0.9326 1.8637
H 0.3908 0.7096 -0.7156
H 1.3548 -4.4094 -0.6973
H -1.4768 -1.0060 2.0202
H -3.9283 -1.1260 2.0845
H -5.2773 -0.3844 0.1407
H -0.7062 0.3472 -2.6872
H -1.4451 1.8828 -2.2134
H -2.7270 1.3409 -4.1771
H -2.6803 -0.3949 -3.8115

Frequencies (harmonic, cm-1): 21, 26, 52, 67, 72, 88, 126, 150, 176, 204, 213, 223, 243, 266, 275, 296, 302, 325, 348, 376, 386, 414, 452, 475, 495, 504, 545, 574, 598, 624, 680, 698, 713, 734, 768, 781, 801, 827, 875, 896, 904, 912, 916, 935, 941, 953, 958, 962, 975, 984, 992, 1001, 1013, 1044, 1063, 1082, 1105, 1148, 1152, 1159, 1186, 1192, 1199, 1230, 1242, 1272, 1286, 1292, 1300, 1306, 1311, 1324, 1349, 1354, 1380, 1392, 1403, 1405, 1432, 1467, 1482, 1484, 1488, 1493, 1493, 1495, 1501, 1515, 1517, 1522, 1527, 1600, 1622, 1632, 3019, 3021, 3023, 3026, 3031, 3064, 3077, 3090, 3097, 3098, 3100, 3102, 3104, 3105, 3113, 3136, 3184, 3198, 3208, 3273
Zero-point energy: 209.7 kcal/mol
Entropy at 298.15 K (vibrations below 60 cm^-1 counted as 60): 583.5 J/(mol K)
Rotational constants (GHz): 0.470, 0.208, 0.188

### CC(=O)NCON=O, C3H6N2O3

14
CC(=O)NCON=O C3H6N2O3
C -0.8405 -2.0972 0.4853
C -0.7618 -0.6317 0.1461
O -1.5260 -0.0940 -0.6276
N 0.2378 0.0676 0.7775
C 0.5361 1.4083 0.3961
O 1.3943 1.4529 -0.7454
N 0.6550 1.9631 -1.8778
O 1.3138 1.9421 -2.8384
H -0.2556 -2.3610 1.3634
H -1.8815 -2.3618 0.6452
H -0.4760 -2.6667 -0.3679
H 0.9332 -0.4490 1.2843
H 1.0612 1.9049 1.2062
H -0.3901 1.9226 0.1530

Frequencies (harmonic, cm-1): 14, 47, 58, 119, 198, 256, 368, 379, 470, 486, 600, 609, 689, 774, 861, 1006, 1053, 1060, 1122, 1168, 1273, 1337, 1405, 1423, 1479, 1483, 1496, 1546, 1730, 1773, 3059, 3096, 3139, 3160, 3161, 3655
Zero-point energy: 65.1 kcal/mol
Entropy at 298.15 K (vibrations below 60 cm^-1 counted as 60): 396.5 J/(mol K)
Rotational constants (GHz): 4.211, 1.156, 1.029

### C=C(C)/C=C/C=C/c1ccc(OC)cc1, C14H16O

31
C=C(C)/C=C/C=C/c1ccc(OC)cc1 C14H16O
C 3.8248 -3.3685 -3.2273
C 2.6793 -2.6682 -3.1857
C 1.7849 -2.5606 -4.3857
C 2.2835 -1.9966 -1.9563
C 1.1579 -1.2710 -1.7962
C 0.7963 -0.6239 -0.5577
C -0.3350 0.0917 -0.4066
C -0.7896 0.7692 0.8036
C -0.0639 0.7676 2.0067
C -0.5374 1.4162 3.1281
C -1.7608 2.0941 3.0889
O -2.1370 2.6980 4.2461
C -3.3766 3.3781 4.2374
C -2.4978 2.1130 1.9108
C -2.0036 1.4526 0.7868
H 4.1405 -3.8778 -4.1266
H 4.4631 -3.4436 -2.3574
H 2.2071 -3.1006 -5.2297
H 1.6471 -1.5186 -4.6768
H 0.7971 -2.9712 -4.1727
H 2.9593 -2.0998 -1.1132
H 0.4697 -1.1552 -2.6263
H 1.4851 -0.7415 0.2716
H -0.9944 0.1802 -1.2649
H 0.8837 0.2511 2.0662
H 0.0207 1.4133 4.0534
H -3.5016 3.7862 5.2345
H -3.3763 4.1908 3.5091
H -4.1990 2.6950 4.0176
H -3.4437 2.6279 1.8497
H -2.5836 1.4721 -0.1272

Frequencies (harmonic, cm-1): 22, 41, 50, 77, 104, 145, 164, 207, 213, 231, 242, 281, 283, 323, 396, 418, 427, 455, 502, 505, 536, 540, 611, 650, 704, 731, 775, 815, 832, 849, 856, 874, 891, 903, 944, 957, 975, 1001, 1011, 1028, 1040, 1068, 1083, 1129, 1174, 1183, 1196, 1214, 1228, 1248, 1287, 1317, 1325, 1330, 1342, 1348, 1372, 1415, 1447, 1456, 1480, 1490, 1506, 1507, 1518, 1553, 1618, 1640, 1658, 1674, 1677, 3022, 3035, 3090, 3097, 3133, 3136, 3141, 3146, 3152, 3159, 3161, 3173, 3189, 3207, 3220, 3237
Zero-point energy: 163.5 kcal/mol
Entropy at 298.15 K (vibrations below 60 cm^-1 counted as 60): 513.6 J/(mol K)
Rotational constants (GHz): 2.983, 0.159, 0.151

### C=C(C)/C=C/C=C\c1ccc(OC)cc1, C14H16O

31
C=C(C)/C=C/C=C\c1ccc(OC)cc1 C14H16O
C 0.2865 4.1649 3.1541
C 0.3461 3.1137 2.3206
C 1.4894 2.1428 2.3655
C -0.7147 2.8996 1.3465
C -0.7529 1.8887 0.4550
C -1.8162 1.7446 -0.5166
C -1.9769 0.7297 -1.3904
C -1.1710 -0.4933 -1.4899
C -0.6967 -1.1811 -0.3743
C 0.0719 -2.3373 -0.4994
C 0.3723 -2.8288 -1.7659
O 1.1181 -3.9397 -2.0042
C 1.6508 -4.6052 -0.8761
C -0.1202 -2.1725 -2.8961
C -0.8845 -1.0304 -2.7540
H -0.5407 4.8604 3.1142
H 1.0610 4.3473 3.8855
H 2.1977 2.4184 3.1432
H 2.0167 2.1162 1.4112
H 1.1334 1.1314 2.5662
H -1.5282 3.6184 1.3559
H 0.0539 1.1678 0.4311
H -2.5257 2.5631 -0.5650
H -2.7724 0.8249 -2.1209
H -0.9513 -0.8296 0.6158
H 0.4139 -2.8411 0.3913
H 2.3013 -3.9444 -0.3004
H 0.8577 -4.9856 -0.2302
H 2.2306 -5.4354 -1.2641
H 0.1097 -2.5773 -3.8712
H -1.2597 -0.5301 -3.6374

Frequencies (harmonic, cm-1): 30, 39, 49, 88, 116, 132, 172, 210, 213, 238, 260, 286, 318, 322, 396, 423, 452, 468, 513, 519, 536, 560, 640, 665, 704, 728, 769, 787, 828, 838, 858, 867, 886, 905, 960, 971, 981, 1001, 1015, 1030, 1038, 1067, 1082, 1109, 1129, 1183, 1195, 1213, 1214, 1241, 1287, 1293, 1325, 1336, 1346, 1351, 1413, 1431, 1444, 1460, 1480, 1490, 1504, 1506, 1518, 1551, 1615, 1631, 1660, 1671, 1675, 3022, 3035, 3090, 3096, 3132, 3140, 3143, 3146, 3159, 3162, 3177, 3183, 3192, 3206, 3219, 3237
Zero-point energy: 163.8 kcal/mol
Entropy at 298.15 K (vibrations below 60 cm^-1 counted as 60): 510.1 J/(mol K)
Rotational constants (GHz): 1.076, 0.253, 0.212

### C=C(C)/C=C\C=C\c1ccc(OC)cc1, C14H16O

31
C=C(C)/C=C\C=C\c1ccc(OC)cc1 C14H16O
C 2.2153 1.9861 -5.0438
C 1.6978 1.5356 -3.8872
C 2.2238 0.2692 -3.2752
C 0.6266 2.3085 -3.2648
C -0.0727 2.1062 -2.1240
C 0.0205 1.0487 -1.1421
C -0.7749 1.0303 -0.0535
C -0.7762 0.0321 1.0110
C 0.1224 -1.0473 1.0575
C 0.0859 -1.9640 2.0873
C -0.8553 -1.8355 3.1147
O -0.8049 -2.7877 4.0819
C -1.7503 -2.6857 5.1289
C -1.7561 -0.7774 3.0927
C -1.7039 0.1404 2.0450
H 3.0084 1.4532 -5.5486
H 1.8511 2.8951 -5.5023
H 3.0113 -0.1479 -3.8991
H 1.4355 -0.4774 -3.1763
H 2.6358 0.4523 -2.2826
H 0.3551 3.1956 -3.8260
H -0.8271 2.8533 -1.8982
H 0.7417 0.2594 -1.2835
H -1.4965 1.8337 0.0618
H 0.8634 -1.1690 0.2796
H 0.7787 -2.7922 2.1244
H -1.5549 -3.5222 5.7908
H -1.6309 -1.7507 5.6786
H -2.7700 -2.7539 4.7464
H -2.4923 -0.6519 3.8711
H -2.4075 0.9632 2.0353

Frequencies (harmonic, cm-1): 20, 42, 52, 69, 106, 137, 162, 189, 241, 260, 273, 305, 305, 333, 399, 427, 433, 440, 477, 517, 561, 580, 648, 701, 702, 732, 788, 808, 809, 822, 840, 869, 878, 904, 947, 968, 976, 987, 1013, 1028, 1033, 1069, 1082, 1120, 1131, 1183, 1196, 1214, 1232, 1265, 1284, 1310, 1333, 1342, 1350, 1355, 1404, 1436, 1452, 1476, 1480, 1495, 1506, 1513, 1517, 1552, 1613, 1628, 1657, 1666, 1669, 3022, 3035, 3091, 3103, 3127, 3132, 3136, 3147, 3156, 3159, 3175, 3186, 3207, 3221, 3231, 3238
Zero-point energy: 163.9 kcal/mol
Entropy at 298.15 K (vibrations below 60 cm^-1 counted as 60): 511.0 J/(mol K)
Rotational constants (GHz): 2.159, 0.187, 0.173